## Conformers (calculated, isolated molecules, atoms numbered as in the SMILES, hydrogens last, ±0.1 kcal/mol)

### C=CNc1nc(S(C)(=O)=O)ns1

conformer: shape, ΔE (kcal/mol)
- 1: C1-C2-N3-C4 -180°; C2-N3-C4-N5 180°; N5-C6-S7-C8 180°, 0.00
- 2: C1-C2-N3-C4 0°; C2-N3-C4-N5 -180°; N5-C6-S7-C8 -179°, 0.29
- 3: C1-C2-N3-C4 -180°; C2-N3-C4-N5 0°; N5-C6-S7-C8 -180°, 0.34
- 4: C1-C2-N3-C4 -179°; C2-N3-C4-N5 180°; N5-C6-S7-C8 -1°, 1.76

### NC(=O)[C@H]1CCCC[C@H]1[N+](=O)[O-]

- 1: H13-N1-C2-O3 160°; N1-C2-C4-C5 11°; C8-C9-N10-O11 125°; C2 on C4 equatorial; N10 on C9 axial, 0.00
- 2: H13-N1-C2-O3 -172°; N1-C2-C4-C5 151°; C8-C9-N10-O11 -176°; C2 on C4 axial; N10 on C9 equatorial, 0.08
- 3: H13-N1-C2-O3 -158°; N1-C2-C4-C5 98°; C8-C9-N10-O11 134°; C2 on C4 axial; N10 on C9 equatorial, 0.71
- 4: H13-N1-C2-O3 175°; N1-C2-C4-C5 -136°; C8-C9-N10-O11 22°; C2 on C4 axial; N10 on C9 equatorial; hydrogen bond N1-H···O11 2.01 Å, 1.69
- 5: H13-N1-C2-O3 -163°; N1-C2-C4-C5 -145°; C8-C9-N10-O11 58°; C2 on C4 equatorial; N10 on C9 axial; hydrogen bond N1-H···O12 2.11 Å, 2.62

### NC(=O)[C@H]1CCCC[C@@H]1[N+](=O)[O-]

- 1: H13-N1-C2-O3 -11°; N1-C2-C4-C5 107°; C8-C9-N10-O11 -107°; C2 on C4 equatorial; N10 on C9 equatorial, 0.00
- 2: H13-N1-C2-O3 -10°; N1-C2-C4-C5 141°; C8-C9-N10-O11 -81°; C2 on C4 equatorial; N10 on C9 equatorial, 0.02
- 3: H13-N1-C2-O3 9°; N1-C2-C4-C5 -112°; C8-C9-N10-O11 -60°; C2 on C4 equatorial; N10 on C9 equatorial; hydrogen bond N1-H···O12 2.16 Å, 1.97
- 4: H13-N1-C2-O3 -170°; N1-C2-C4-C5 50°; C8-C9-N10-O11 -138°; C2 on C4 axial; N10 on C9 axial, 2.49
- 5: H13-N1-C2-O3 9°; N1-C2-C4-C5 168°; C8-C9-N10-O11 12°; C2 on C4 axial; N10 on C9 axial, 3.83

### C=CCC/C(=N/O)c1ccc(C#N)cc1

- 1: C1-C2-C3-C4 122°; C2-C3-C4-C5 -60°; C3-C4-C5-N6 120°; C5-N6-O7-H23 -177°; C4-C5-C8-C9 -53°, 0.00
- 2: C1-C2-C3-C4 -120°; C2-C3-C4-C5 59°; C3-C4-C5-N6 -121°; C5-N6-O7-H23 178°; C4-C5-C8-C9 -126°, 0.00
- 3: C1-C2-C3-C4 8°; C2-C3-C4-C5 65°; C3-C4-C5-N6 -129°; C5-N6-O7-H23 178°; C4-C5-C8-C9 -124°, 0.75
- 4: C1-C2-C3-C4 0°; C2-C3-C4-C5 -180°; C3-C4-C5-N6 -117°; C5-N6-O7-H23 176°; C4-C5-C8-C9 -130°, 0.93

### C=CCC/C(=N\O)c1ccc(C#N)cc1

- 1: C1-C2-C3-C4 119°; C2-C3-C4-C5 -180°; C3-C4-C5-N6 -84°; C5-N6-O7-H23 -180°; C4-C5-C8-C9 -15°, 0.00
- 2: C1-C2-C3-C4 0°; C2-C3-C4-C5 177°; C3-C4-C5-N6 84°; C5-N6-O7-H23 178°; C4-C5-C8-C9 -164°, 0.26
- 3: C1-C2-C3-C4 -116°; C2-C3-C4-C5 -178°; C3-C4-C5-N6 -83°; C5-N6-O7-H23 -179°; C4-C5-C8-C9 163°, 0.29
- 4: C1-C2-C3-C4 118°; C2-C3-C4-C5 -60°; C3-C4-C5-N6 108°; C5-N6-O7-H23 179°; C4-C5-C8-C9 -20°, 0.32
- 5: C1-C2-C3-C4 118°; C2-C3-C4-C5 -57°; C3-C4-C5-N6 114°; C5-N6-O7-H23 179°; C4-C5-C8-C9 152°, 0.32

### N[C@]12CCCS[C@H]1CO[C@@H](S(N)(=O)=O)C2

- 1: H16-N1-C2-C3 -62°; O9-C10-S11-N12 59°; C10-S11-N12-H28 -98°; N1 on C2 equatorial; C15 on C2 axial; C8 on C7 equatorial; N1 on C2 axial; C3 on C2 equatorial; S6 on C7 axial; S11 on C10 equatorial, 0.00
- 2: H16-N1-C2-C3 -60°; O9-C10-S11-N12 -172°; C10-S11-N12-H28 -122°; N1 on C2 equatorial; C15 on C2 axial; C8 on C7 equatorial; N1 on C2 axial; C3 on C2 equatorial; S6 on C7 axial; S11 on C10 equatorial, 2.18
- 3: H16-N1-C2-C3 -66°; O9-C10-S11-N12 -53°; C10-S11-N12-H28 61°, 2.90
- 4: H16-N1-C2-C3 -168°; O9-C10-S11-N12 -172°; C10-S11-N12-H28 -118°; N1 on C2 equatorial; C15 on C2 axial; C8 on C7 equatorial; N1 on C2 axial; C3 on C2 equatorial; S6 on C7 axial; S11 on C10 equatorial, 3.58
- 5: H16-N1-C2-C3 -173°; O9-C10-S11-N12 -60°; C10-S11-N12-H28 102°, 3.92